Calculated effects of one substituent (isolated molecules, 298.15 K, ±0.5 kcal/mol)

Bond dissociation enthalpy

| substituent | molecule | product | bond dissociation enthalpy (kcal/mol) |
| --- | --- | --- | --- |
| carboxy | CC(=O)CCCCC(=O)O | CC(=O)[CH]CCCC(=O)O + [H] | 91.6 |
| dimethylamino | CC(=O)CCCCN(C)C | CC(=O)[CH]CCCN(C)C + [H] | 91.2 |
| benzyl | CC(=O)CCCCCc1ccccc1 | CC(=O)[CH]CCCCc1ccccc1 + [H] | 92.0 |
| isopropyl | CC(=O)CCCCC(C)C | CC(=O)[CH]CCCC(C)C + [H] | 91.8 |
| methyl | CCCCCC(C)=O | CCCC[CH]C(C)=O + [H] | 91.8 |
| hydroxy | CC(=O)CCCCO | CC(=O)[CH]CCCO + [H] | 90.5 |
| bromo | CC(=O)CCCCBr | CC(=O)[CH]CCCBr + [H] | 92.2 |
| ethynyl | C#CCCCCC(C)=O | C#CCCC[CH]C(C)=O + [H] | 92.0 |

Proton affinity

| substituent | molecule | product | proton affinity (kcal/mol) |
| --- | --- | --- | --- |
| propynyl | CC#CCC(N)(O)F | CC#CCC([NH3+])(O)F | 209.6 |
| hydroxymethyl | NC(O)(F)CCO | [NH3+]C(O)(F)CCO | 215.4 |
| H | CC(N)(O)F | CC([NH3+])(O)F | 206.0 |
| chloro | NC(O)(F)CCl | [NH3+]C(O)(F)CCl | 201.6 |
| methylthio | CSCC(N)(O)F | CSCC([NH3+])(O)F | 208.5 |
| cyanomethyl | N#CCCC(N)(O)F | N#CCCC([NH3+])(O)F | 206.6 |